# Calculated isomers of C7H7NO2 (isolated molecules, 298.15 K, ±0.8 kJ/mol)

isomer	enthalpy above the lowest of these (kJ/mol)
N#CCC(=O)/C=C\CC=O	4.8
N#CCC(=O)/C=C/CC=O	0.0